Computed reaction thermochemistry (gas phase, 298.15 K, from a machine-learned potential, ±4 kJ/mol)

| reaction | type | ΔH (kJ/mol) |
| --- | --- | --- |
| N#CCCCc1ccc([N+](=O)[O-])cc1 + ClCl (chlorine) ⇌ N#CCCCc1ccc([N+](=O)[O-])cc1Cl + Cl (hydrogen chloride) | chlorination of the aromatic ring | -120 |
| N#CCCCc1ccc([N+](=O)[O-])cc1 + C (methane) ⇌ CC#N (acetonitrile) + CCCc1ccc([N+](=O)[O-])cc1 | exchange of groups with methane | 10 |
| N#CCCCc1ccc([N+](=O)[O-])cc1 + ClCl (chlorine) ⇌ N#CC(Cl)CCc1ccc([N+](=O)[O-])cc1 + Cl (hydrogen chloride) | chlorination of a saturated carbon | -99 |
| N#CCCCc1ccc([N+](=O)[O-])cc1 + ClCl (chlorine) ⇌ N#CCC(Cl)Cc1ccc([N+](=O)[O-])cc1 + Cl (hydrogen chloride) | chlorination of a saturated carbon | -120 |